**Calculated bonds broken and formed (isolated molecules, 298.15 K, bond dissociation enthalpies in kcal/mol, ±0.6 kcal/mol)**

OC1CCOCC1 + methane, C → methanol, CO + C1CCOCC1; broken O-C in OC1CCOCC1 95.7, C-H in methane, C 104.7; formed O-C in methanol, CO 91.8, C-H in C1CCOCC1 99.0; ΔH 200.4 - 190.8 = 9.6 kcal/mol

COC(=O)C(C[Si](C)(C)C)(OC)OC + hydrogen, [H][H] → COC(C[Si](C)(C)C)OC + methyl formate, COC=O; broken C-C in COC(=O)C(C[Si](C)(C)C)(OC)OC 85.0, H-H in hydrogen, [H][H] 104.1; formed C-H in COC(C[Si](C)(C)C)OC 95.3, C-H in methyl formate, COC=O 99.4; ΔH 189.1 - 194.7 = -5.6 kcal/mol

COCc1cc(COC)[nH]n1 + chloromethane, CCl → dimethyl ether, COC + COCc1cc(CCl)[nH]n1; broken O-C in COCc1cc(COC)[nH]n1 73.2, C-Cl in chloromethane, CCl 83.6; formed O-C in dimethyl ether, COC 83.5, C-Cl in COCc1cc(CCl)[nH]n1 70.8; ΔH 156.8 - 154.3 = 2.5 kcal/mol

CC(O)=Cc1ccc(Cl)cc1 + hydrogen peroxide, OO → water, O + CC(O)=C(O)c1ccc(Cl)cc1; broken H-C in CC(O)=Cc1ccc(Cl)cc1 106.1, O-O in hydrogen peroxide, OO 50.1; formed H-O in water, O 118.6, C-O in CC(O)=C(O)c1ccc(Cl)cc1 102.5; ΔH 156.2 - 221.1 = -64.9 kcal/mol